Heats of reaction, calculated (isolated molecules, 298.15 K, ±3 kJ/mol)

reaction	reaction enthalpy (kJ/mol)
CC(=O)NCCCCN + ClCl (chlorine) ⇌ NCCCCNC(=O)CCl + Cl (hydrogen chloride)	-111
CC(=O)NCCCCN + C (methane) ⇌ CCCCN + CNC(C)=O (N-methylacetamide)	25
CC(=O)NCCCCN + C (methane) ⇌ CC (ethane) + NCCCCNC=O	34
CC(=O)NCCCCN + ClCl (chlorine) ⇌ CC(=O)NCCC(Cl)CN + Cl (hydrogen chloride)	-135
CC(=O)NCCCF + C (methane) ⇌ CC (ethane) + O=CNCCCF	37
CC(=O)NCCCF + ClCl (chlorine) ⇌ CC(=O)NCCC(F)Cl + Cl (hydrogen chloride)	-130
CC(=O)NCCCF + O (water) ⇌ CC(=O)O (acetic acid) + NCCCF	27
CC(=O)NCCCF + C (methane) ⇌ CCCF + CNC(C)=O (N-methylacetamide)	22
CC(=O)OCCCC=O + OO (hydrogen peroxide) ⇌ CC(=O)OCCCC(=O)O + O (water)	-371
CC(=O)OCCCC=O + CO (methanol) ⇌ COC(O)CCCOC(C)=O	-47
CC(=O)OCCCC=O + C (methane) ⇌ CC (ethane) + O=CCCCOC=O	42
CC(=O)OCCCC=O + C (methane) ⇌ CCCC=O + COC(C)=O (methyl acetate)	24
CC(=O)OCCCCF + ClCl (chlorine) ⇌ CC(=O)OCCC(Cl)CF + Cl (hydrogen chloride)	-123
CC(=O)OCCCCF + C (methane) ⇌ CCCOC(C)=O + CCF	11
CC(=O)OCCCCF + C (methane) ⇌ CCCF + CCOC(C)=O (ethyl acetate)	11
CC(=O)OCCCCF + O (water) ⇌ CC(=O)O (acetic acid) + OCCCCF	18
CC(=O)OCCCCN + ClCl (chlorine) ⇌ CC(=O)OCCCC(N)Cl + Cl (hydrogen chloride)	-153
CC(=O)OCCCCN + ClCl (chlorine) ⇌ CC(=O)OCCC(Cl)CN + Cl (hydrogen chloride)	-137
CC(=O)OCCCCN + C (methane) ⇌ CCCCN + COC(C)=O (methyl acetate)	24
CC(=O)OCCCCN + O (water) ⇌ CC(=O)O (acetic acid) + NCCCCO	7
CC(=O)OCCCS + ClCl (chlorine) ⇌ O=C(CCl)OCCCS + Cl (hydrogen chloride)	-98
CC(=O)OCCCS + C (methane) ⇌ CC (ethane) + O=COCCCS	41
CC(=O)OCCCS + O (water) ⇌ CC(=O)O (acetic acid) + OCCCS	18
CC(=O)OCCCS + ClCl (chlorine) ⇌ CC(=O)OC(Cl)CCS + Cl (hydrogen chloride)	-128
CC(C)(C)CCCC=O + CN (methylamine) ⇌ CN=CCCCC(C)(C)C + O (water)	-18
CC(C)(C)CCCC=O + [H][H] (hydrogen) ⇌ CC(C)(C)CCCCO	-68
CC(C)(C)CCCC=O + C (methane) ⇌ CC (ethane) + CC(C)CCCC=O	20
CC(C)(C)CCCC=O + NO (hydroxylamine) ⇌ CC(C)(C)CCCC=NO + O (water)	-52
CC(C)(C)CCCCF + C (methane) ⇌ CC(C)(C)C (neopentane) + CCCCF	6
CC(C)(C)CCCCF + ClCl (chlorine) ⇌ CC(C)(CCl)CCCCF + Cl (hydrogen chloride)	-120
CC(C)(C)CCCCF + ClCl (chlorine) ⇌ CC(C)(C)CCC(Cl)CF + Cl (hydrogen chloride)	-128